## Calculated enthalpies of isomers (isolated molecules, 298.15 K)

### C10H6F3NO2 (±0.3 kcal/mol)

isomer                                 relative enthalpy (kcal/mol)
N#Cc1ccc([C@@H]2O[C@H]2OC(F)(F)F)cc1   0.0
N#Cc1ccc([C@@H]2O[C@@H]2OC(F)(F)F)cc1  0.6

### C9H13F3O3 (±0.2 kcal/mol)

isomer                                  relative enthalpy (kcal/mol)
CC(C)(C)[C@@H]1COC(=O)[C@@H]1OC(F)(F)F  2.6
CC(C)(C)[C@@H]1COC(=O)[C@H]1OC(F)(F)F   0.0

### C8H12BN3O3S (±0.7 kcal/mol)

isomer                       relative enthalpy (kcal/mol)
O=C(Nc1cncs1)N(B(O)O)C1CCC1  0.0
C=C(CO)c1nc(B(O)O)c(N)nc1SC  15.5

### C9H17NO (±0.2 kcal/mol)

isomer             relative enthalpy (kcal/mol)
C=CCCN(C)/C=C/COC  0.0
C=CCCN(C)/C=C\COC  4.2

### C11H11BrN6O2S (±0.3 kcal/mol)

isomer                                          relative enthalpy (kcal/mol)
CSC#C[C@@H]1OCN(C(N)=O)[C@]1(Br)/C=N/c1cncnn1   0.0
CSC#C[C@@H]1OCN(C(N)=O)[C@@]1(Br)/C=N\c1cncnn1  2.2
CSC#C[C@@H]1OCN(C(N)=O)[C@@]1(Br)/C=N/c1cncnn1  2.0
CSC#C[C@@H]1OCN(C(N)=O)[C@]1(Br)/C=N\c1cncnn1   3.4

### C7H10N2O (±0.2 kcal/mol)

isomer                      relative enthalpy (kcal/mol)
N#C[C@@H]1C[C@@H](N)CCC1=O  0.0
N#C[C@@H]1C[C@H](N)CCC1=O   1.2